Vibrations (computed, isolated molecules, harmonic)

O/N=C/[C@H]1NCC[C@H]2CCCCS[C@@H]21, C10H18N2OS:

Vibrational wavenumbers, cm⁻¹: 52, 56, 103, 128, 160, 206, 209, 245, 260, 292, 315, 327, 354, 373, 396, 399, 463, 475, 479, 533, 576, 645, 681, 778, 803, 812, 825, 852, 906, 921, 939, 949, 966, 981, 999, 1030, 1046, 1064, 1096, 1105, 1134, 1136, 1166, 1173, 1184, 1196, 1229, 1237, 1258, 1273, 1280, 1287, 1300, 1332, 1336, 1340, 1349, 1372, 1382, 1387, 1396, 1407, 1411, 1448, 1466, 1482, 1483, 1490, 1496, 1500, 1511, 1707, 2946, 2968, 3002, 3019, 3024, 3028, 3033, 3036, 3040, 3066, 3073, 3078, 3080, 3086, 3099, 3126, 3526, 3845
Zero-point energy: 175.9 kcal/mol
Entropy at 298.15 K (vibrations below 60 cm^-1 counted as 60): 480.2 J/(mol K)
Rotational constants (GHz): 0.839, 0.470, 0.328

O/N=C/[C@H]1NCC[C@@H]2CCCCS[C@H]21, C10H18N2OS:

Vibrational wavenumbers, cm⁻¹: 51, 82, 104, 138, 143, 202, 222, 243, 245, 285, 297, 322, 334, 355, 396, 404, 441, 488, 514, 533, 618, 698, 724, 749, 780, 800, 812, 868, 904, 910, 933, 944, 967, 969, 986, 1013, 1049, 1064, 1089, 1093, 1118, 1132, 1143, 1170, 1194, 1204, 1213, 1241, 1257, 1268, 1283, 1294, 1312, 1315, 1325, 1338, 1358, 1375, 1385, 1388, 1399, 1403, 1410, 1437, 1468, 1481, 1487, 1499, 1499, 1500, 1520, 1697, 2996, 2997, 3011, 3023, 3024, 3026, 3036, 3039, 3052, 3060, 3072, 3077, 3084, 3086, 3109, 3113, 3531, 3843
Zero-point energy: 175.9 kcal/mol
Entropy at 298.15 K (vibrations below 60 cm^-1 counted as 60): 478.1 J/(mol K)
Rotational constants (GHz): 0.940, 0.428, 0.364

O/N=C/[C@H]1O[C@H]2CC[C@H]2S[C@H]2CCCC[C@@H]12, C12H19NO2S:

Vibrational wavenumbers, cm⁻¹: 40, 59, 101, 108, 151, 154, 171, 221, 226, 253, 276, 297, 312, 328, 358, 380, 404, 470, 480, 499, 557, 591, 632, 662, 705, 717, 729, 774, 798, 853, 863, 900, 918, 927, 944, 952, 957, 984, 990, 1007, 1026, 1053, 1071, 1072, 1108, 1111, 1117, 1128, 1155, 1171, 1180, 1206, 1221, 1230, 1246, 1258, 1266, 1269, 1272, 1274, 1301, 1309, 1316, 1327, 1330, 1354, 1365, 1378, 1388, 1390, 1396, 1413, 1451, 1481, 1486, 1491, 1495, 1500, 1507, 1704, 2986, 2996, 3015, 3016, 3020, 3029, 3033, 3044, 3067, 3077, 3078, 3081, 3086, 3086, 3095, 3131, 3139, 3151, 3841
Zero-point energy: 189.5 kcal/mol
Entropy at 298.15 K (vibrations below 60 cm^-1 counted as 60): 505.1 J/(mol K)
Rotational constants (GHz): 0.551, 0.431, 0.274